Distorted molecules: calculated forces (hartree/bohr, ±0.00018) and positions (bohr); atoms in the order of the SMILES, hydrogens last

# CO[C@](O)(CS(C)(=O)=O)C(F)F

Energy above the relaxed shape: 0.2952 hartree

Forces:
C1 -0.2316 -0.1140 -0.0936
O2 0.0393 0.0352 0.0654
C3 0.0320 -0.0317 -0.1331
O4 0.0238 -0.0089 -0.0060
C5 0.2723 0.1326 0.3389
S6 -0.0151 -0.2701 0.2420
C7 -0.0577 0.0496 0.1567
O8 -0.0432 0.1451 -0.2121
O9 -0.0034 0.0606 -0.0122
C10 0.0132 0.0510 -0.0560
F11 -0.0145 -0.0106 0.0269
F12 0.0081 -0.0144 0.0267
H13 0.1291 0.0285 0.0450
H14 0.0136 0.0570 0.0261
H15 0.0546 0.0180 -0.0202
H16 -0.0541 0.0134 0.0467
H17 0.0076 -0.0380 -0.0283
H18 -0.2527 -0.0774 -0.2892
H19 0.1069 0.0062 -0.0596
H20 0.0156 -0.0426 -0.0075
H21 -0.0236 0.0279 -0.0800
H22 -0.0200 -0.0176 0.0234

Positions:
C1 1.273 -1.646 4.255
O2 0.651 -0.397 1.807
C3 -1.402 -1.012 0.471
O4 -0.890 -3.305 -0.958
C5 -1.646 1.046 -1.886
S6 1.426 1.633 -3.852
C7 3.510 2.933 -1.899
O8 0.971 2.924 -5.883
O9 2.284 -1.112 -4.064
C10 -3.974 -1.289 1.640
F11 -4.345 1.083 2.571
F12 -5.671 -1.465 -0.335
H13 2.947 -1.615 4.874
H14 1.029 -3.964 3.497
H15 -0.572 -1.691 5.584
H16 0.697 -3.111 -2.264
H17 -2.084 3.009 -0.868
H18 -2.603 0.800 -3.091
H19 5.010 2.958 -2.928
H20 2.842 5.033 -1.501
H21 3.971 1.887 0.314
H22 -3.972 -2.810 2.908

# C=C[C@H](CC)S/C=C\C(C)=O

Energy above the relaxed shape: 0.1647 hartree

Forces:
C1 0.0027 0.0233 0.0012
C2 -0.0119 -0.1400 0.0328
C3 -0.0138 0.0935 -0.0096
C4 0.0205 0.0057 -0.0162
C5 0.0333 -0.1252 -0.2405
S6 0.0062 0.0060 -0.0072
C7 -0.1675 -0.0240 -0.0141
C8 0.1278 -0.0446 0.1156
C9 -0.1232 0.0333 -0.1305
C10 -0.0168 0.0371 0.0978
O11 0.1575 0.0107 0.0345
H12 0.0088 -0.0269 -0.0411
H13 -0.0044 0.0276 0.0030
H14 0.0064 0.0232 0.0095
H15 0.0018 0.0082 -0.0073
H16 0.0255 0.0026 -0.0027
H17 -0.0069 0.0073 0.0239
H18 -0.0095 0.0123 -0.0113
H19 -0.0055 -0.0245 0.0169
H20 -0.0419 0.1022 0.2445
H21 0.0242 -0.0024 -0.0025
H22 -0.0245 0.0314 -0.0251
H23 0.0519 0.0327 -0.0270
H24 -0.0364 -0.0568 -0.0343
H25 -0.0041 -0.0126 -0.0102

Positions:
C1 -1.592 -4.360 2.891
C2 -1.547 -3.033 0.623
C3 -2.163 -0.525 0.479
C4 -4.419 0.312 -1.282
C5 -6.849 -0.511 -0.164
S6 0.624 1.105 -0.835
C7 3.204 0.273 1.240
C8 5.239 1.462 1.185
C9 6.850 2.568 -0.524
C10 5.582 3.516 -3.087
O11 8.975 2.779 -0.368
H12 -1.942 -3.263 4.802
H13 -1.235 -6.454 2.919
H14 -1.473 -4.345 -1.042
H15 -2.549 0.107 2.425
H16 -4.744 2.353 -1.388
H17 -4.046 -0.416 -3.263
H18 -8.429 -0.157 -1.368
H19 -6.776 -2.512 -0.212
H20 -7.114 0.155 1.322
H21 2.271 -0.792 2.762
H22 6.569 0.478 2.753
H23 6.730 4.602 -4.155
H24 4.876 2.214 -4.260
H25 4.147 4.883 -2.394

# C=C/C=C(/OC)C(=O)c1ccc(C)cc1

Energy above the relaxed shape: 0.0140 hartree

Forces:
C1 0.0124 -0.0034 -0.0004
C2 0.0254 0.0132 0.0090
C3 -0.0518 -0.0326 -0.0263
C4 0.0394 0.0224 0.0114
O5 -0.0355 0.0037 0.0154
C6 0.0107 0.0263 0.0035
C7 0.0278 -0.0044 0.0075
O8 -0.0081 0.0036 0.0021
C9 -0.0240 0.0104 -0.0201
C10 -0.0034 -0.0110 -0.0171
C11 -0.0027 0.0178 0.0291
C12 0.0121 -0.0180 -0.0266
C13 -0.0120 0.0448 0.0272
C14 -0.0237 0.0176 -0.0049
C15 0.0128 -0.0089 0.0081
H16 0.0035 -0.0002 -0.0017
H17 -0.0149 -0.0001 -0.0002
H18 0.0029 -0.0035 -0.0026
H19 0.0009 0.0038 0.0047
H20 -0.0010 -0.0047 -0.0070
H21 -0.0004 -0.0253 0.0046
H22 0.0005 0.0002 -0.0081
H23 0.0086 -0.0049 0.0023
H24 0.0030 -0.0071 -0.0019
H25 0.0146 -0.0028 -0.0123
H26 0.0088 -0.0157 0.0031
H27 -0.0112 -0.0198 -0.0048
H28 0.0070 -0.0054 0.0049
H29 -0.0017 0.0041 0.0016

Positions:
C1 -4.551 -4.675 -6.529
C2 -3.680 -2.840 -5.045
C3 -0.903 -2.165 -4.889
C4 -0.011 -0.385 -3.411
O5 2.562 0.261 -3.365
C6 4.168 -1.086 -4.981
C7 -1.575 1.201 -1.619
O8 -3.500 2.183 -2.342
C9 -0.544 1.524 1.036
C10 -1.566 3.517 2.469
C11 -0.851 3.725 4.931
C12 0.816 2.044 6.116
C13 1.565 2.306 8.785
C14 1.876 0.094 4.630
C15 1.134 -0.157 2.097
H16 -3.311 -5.794 -7.697
H17 -6.483 -5.205 -6.553
H18 -4.969 -1.732 -3.889
H19 0.278 -3.259 -6.166
H20 6.016 -0.273 -4.547
H21 4.171 -3.036 -4.566
H22 3.659 -0.770 -6.931
H23 -2.984 4.768 1.634
H24 -1.628 5.293 6.040
H25 -0.113 2.356 10.085
H26 2.843 0.897 9.419
H27 2.554 4.183 9.113
H28 3.134 -1.254 5.445
H29 1.886 -1.712 0.982

# COC(=O)CC(=O)Cc1ccc([N+](=O)[O-])cc1

Energy above the relaxed shape: 0.2096 hartree

Forces:
C1 0.0594 0.0993 0.0647
O2 -0.0999 -0.0562 -0.0466
C3 0.1684 0.1158 0.0835
O4 -0.0628 -0.1025 -0.0451
C5 0.1102 0.0899 -0.0898
C6 -0.0568 -0.0610 0.0546
O7 0.0276 0.0409 0.0094
C8 -0.0363 0.0514 -0.0498
C9 -0.0736 -0.1370 -0.0355
C10 -0.0098 -0.0778 -0.0021
C11 0.1267 0.0598 0.0844
C12 0.0863 0.0278 0.0254
N13 -0.0843 -0.1157 -0.0959
O14 0.0322 0.0300 0.0454
O15 0.0256 0.0822 0.0238
C16 -0.0783 -0.0631 0.0080
C17 0.0848 0.1241 0.0172
H18 -0.0170 -0.0084 -0.0476
H19 -0.0197 -0.0361 0.0144
H20 -0.0130 -0.0132 -0.0096
H21 -0.1124 -0.0754 0.0374
H22 -0.0088 -0.0049 -0.0036
H23 0.0081 -0.0129 -0.0309
H24 0.0507 0.0200 0.0490
H25 0.0187 0.0477 0.0047
H26 -0.1121 -0.0250 -0.0558
H27 0.0011 -0.0060 -0.0106
H28 -0.0151 0.0061 0.0011

Positions:
C1 -2.414 1.620 3.986
O2 -1.768 -0.835 3.797
C3 0.372 -1.753 3.973
O4 2.150 0.042 4.730
C5 0.863 -4.537 3.838
C6 1.273 -4.974 0.714
O7 0.098 -6.772 -0.212
C8 2.943 -3.276 -0.595
C9 1.678 -0.709 -1.679
C10 -0.552 -1.083 -3.180
C11 -2.089 0.722 -4.248
C12 -1.320 3.205 -3.569
N13 -2.481 5.532 -4.414
O14 -4.284 4.960 -6.049
O15 -1.614 7.501 -4.099
C16 1.209 3.796 -2.361
C17 2.297 1.582 -1.224
H18 -1.732 2.226 6.093
H19 -1.277 3.059 2.758
H20 -4.389 2.012 3.928
H21 -0.727 -5.220 4.298
H22 2.582 -4.900 4.923
H23 3.762 -4.302 -2.072
H24 4.381 -2.662 0.476
H25 -1.253 -3.206 -3.442
H26 -3.709 0.284 -4.892
H27 1.669 5.689 -1.703
H28 4.109 1.824 -0.201